**Conformers, computed (isolated molecules, atoms numbered as in the SMILES, hydrogens last, from a machine-learned potential, ±0.4 kJ/mol)**

CO[C@@]1(F)CC[C@@H]2C[C@H]2C1:

{"conformer": "1", "shape": "C1-O2-C3-F4 -65°", "relative_energy_kj_per_mol": 0.0}
{"conformer": "2", "shape": "C1-O2-C3-F4 52°", "relative_energy_kj_per_mol": 2.4}
{"conformer": "3", "shape": "C1-O2-C3-F4 -171°", "relative_energy_kj_per_mol": 26.5}

COP(=O)(CCCc1ccccc1)OC:

{"conformer": "1", "shape": "C1-O2-P3-O4 46°; O2-P3-C5-C6 -71°; P3-C5-C6-C7 -67°; C5-C6-C7-C8 -58°; C6-C7-C8-C9 -75°", "relative_energy_kj_per_mol": 0.0}
{"conformer": "2", "shape": "C1-O2-P3-O4 -38°; O2-P3-C5-C6 55°; P3-C5-C6-C7 -171°; C5-C6-C7-C8 64°; C6-C7-C8-C9 -106°", "relative_energy_kj_per_mol": 4.6}
{"conformer": "3", "shape": "C1-O2-P3-O4 -47°; O2-P3-C5-C6 -35°; P3-C5-C6-C7 -64°; C5-C6-C7-C8 -57°; C6-C7-C8-C9 -50°", "relative_energy_kj_per_mol": 5.4}
{"conformer": "4", "shape": "C1-O2-P3-O4 46°; O2-P3-C5-C6 -71°; P3-C5-C6-C7 -175°; C5-C6-C7-C8 -61°; C6-C7-C8-C9 105°", "relative_energy_kj_per_mol": 5.8}
{"conformer": "5", "shape": "C1-O2-P3-O4 35°; O2-P3-C5-C6 -42°; P3-C5-C6-C7 -75°; C5-C6-C7-C8 -62°; C6-C7-C8-C9 -77°", "relative_energy_kj_per_mol": 7.7}

CO[C@@H](CF)N=O:

{"conformer": "1", "shape": "C1-O2-C3-C4 159°; O2-C3-C4-F5 -74°; O2-C3-N6-O7 2°", "relative_energy_kj_per_mol": 0.0}
{"conformer": "2", "shape": "C1-O2-C3-C4 164°; O2-C3-C4-F5 64°; O2-C3-N6-O7 -1°", "relative_energy_kj_per_mol": 3.0}
{"conformer": "3", "shape": "C1-O2-C3-C4 169°; O2-C3-C4-F5 -70°; O2-C3-N6-O7 172°", "relative_energy_kj_per_mol": 3.1}
{"conformer": "4", "shape": "C1-O2-C3-C4 96°; O2-C3-C4-F5 -67°; O2-C3-N6-O7 169°", "relative_energy_kj_per_mol": 11.2}
{"conformer": "5", "shape": "C1-O2-C3-C4 76°; O2-C3-C4-F5 57°; O2-C3-N6-O7 2°", "relative_energy_kj_per_mol": 14.2}

COCCC(=O)O[C@@H](C)CCOC:

{"conformer": "1", "shape": "C1-O2-C3-C4 178°; O2-C3-C4-C5 -61°; C3-C4-C5-O6 144°; C4-C5-O7-C8 -179°; C5-O7-C8-C9 160°", "relative_energy_kj_per_mol": 0.0}
{"conformer": "2", "shape": "C1-O2-C3-C4 -174°; O2-C3-C4-C5 67°; C3-C4-C5-O6 44°; C4-C5-O7-C8 180°; C5-O7-C8-C9 156°", "relative_energy_kj_per_mol": 0.6}
{"conformer": "3", "shape": "C1-O2-C3-C4 76°; O2-C3-C4-C5 179°; C3-C4-C5-O6 95°; C4-C5-O7-C8 175°; C5-O7-C8-C9 83°", "relative_energy_kj_per_mol": 3.8}
{"conformer": "4", "shape": "C1-O2-C3-C4 -166°; O2-C3-C4-C5 75°; C3-C4-C5-O6 96°; C4-C5-O7-C8 177°; C5-O7-C8-C9 148°", "relative_energy_kj_per_mol": 5.4}
{"conformer": "5", "shape": "C1-O2-C3-C4 76°; O2-C3-C4-C5 -180°; C3-C4-C5-O6 78°; C4-C5-O7-C8 178°; C5-O7-C8-C9 139°", "relative_energy_kj_per_mol": 8.4}

CCNc1cnn(CO)c1:

{"conformer": "1", "shape": "C1-C2-N3-C4 174°; C2-N3-C4-C5 -169°; N6-N7-C8-O9 83°; N7-C8-O9-H20 -64°", "relative_energy_kj_per_mol": 0.0}
{"conformer": "2", "shape": "C1-C2-N3-C4 176°; C2-N3-C4-C5 18°; N6-N7-C8-O9 81°; N7-C8-O9-H20 -62°", "relative_energy_kj_per_mol": 3.7}
{"conformer": "3", "shape": "C1-C2-N3-C4 -65°; C2-N3-C4-C5 -29°; N6-N7-C8-O9 84°; N7-C8-O9-H20 -64°", "relative_energy_kj_per_mol": 5.1}

OCCc1c(F)ccc2ccncc12:

{"conformer": "1", "shape": "H15-O1-C2-C3 -54°; O1-C2-C3-C4 -57°; C2-C3-C4-C5 94°", "relative_energy_kj_per_mol": 0.0}
{"conformer": "2", "shape": "H15-O1-C2-C3 -177°; O1-C2-C3-C4 -178°; C2-C3-C4-C5 -95°", "relative_energy_kj_per_mol": 0.0}
{"conformer": "3", "shape": "H15-O1-C2-C3 69°; O1-C2-C3-C4 179°; C2-C3-C4-C5 -93°", "relative_energy_kj_per_mol": 1.4}
{"conformer": "4", "shape": "H15-O1-C2-C3 72°; O1-C2-C3-C4 60°; C2-C3-C4-C5 84°", "relative_energy_kj_per_mol": 3.5}
{"conformer": "5", "shape": "H15-O1-C2-C3 81°; O1-C2-C3-C4 -69°; C2-C3-C4-C5 -4°", "relative_energy_kj_per_mol": 9.2}